Isomers (calculated, gas phase, 298.15 K)

**C8H17NS (±0.009 eV)**

isomer	relative enthalpy (eV)
CN(C)[C@H]1CCCC[C@H]1S	0.050
CN(C)[C@H]1CCCC[C@@H]1S	0.000

**C14H18N4O3S (±0.014 eV)**

isomer	relative enthalpy (eV)
CO[C@H]1C[C@@H](Cc2ccsc2)CN[C@H]1C(=O)Nc1conn1	0.044
CO[C@H]1C[C@@H](Cc2ccsc2)CN[C@@H]1C(=O)Nc1conn1	0.006
CO[C@H]1C[C@H](Cc2ccsc2)CN[C@H]1C(=O)Nc1conn1	0.000
CO[C@H]1C[C@H](Cc2ccsc2)CN[C@@H]1C(=O)Nc1conn1	0.013

**C8H12F3NOS (±0.01 eV)**

isomer	relative enthalpy (eV)
FC(F)(F)O[C@]12CCC[C@H]1CSCN2	0.000
FC(F)(F)O[C@]12CCC[C@@H]1CSCN2	0.028

**C13H14O4 (±0.012 eV)**

isomer	relative enthalpy (eV)
CC(=O)O/C=C/C(=O)OCc1ccc(C)cc1	0.000
CC(=O)O/C=C\C(=O)OCc1ccc(C)cc1	0.098

**C13H24ClNO2S2 (±0.013 eV)**

isomer	relative enthalpy (eV)
CS[C@H](C)[C@H]1[C@H]2CCNCC[C@H]2[C@H](Cl)[C@@H]1S(C)(=O)=O	0.305
CS[C@H](C)[C@@H]1[C@@H]2CCNCC[C@H]2[C@H](Cl)[C@H]1S(C)(=O)=O	0.000
CS[C@H](C)[C@H]1[C@@H]2CCNCC[C@@H]2[C@H](Cl)[C@H]1S(C)(=O)=O	0.153
CS[C@H](C)[C@@H]1[C@H]2CCNCC[C@H]2[C@H](Cl)[C@H]1S(C)(=O)=O	0.016

**C15H24N2O (±0.03 eV)**

isomer	relative enthalpy (eV)
c1onnc1CC[C@H]1CCC[C@H]2CCC[C@H]2CC1	1.207
CN(c1cocn1)[C@H]1CC[C@@H]2CCCCC[C@H]2C1	0.000
COc1[nH]ncc1C[C@H]1CC[C@H]2CCCCC[C@@H]21	0.398
C(#C[C@H]1CCCOCN1)[C@H]1CC[C@@H]2CCN[C@@H]2C1	1.812

**C6H13O2PS (±0.009 eV)**

isomer	relative enthalpy (eV)
CP(C)[C@H](O)/C=C\[S@@](C)=O	0.000
CP(C)[C@H](O)/C=C\[S@](C)=O	0.040
CP(C)[C@H](O)/C=C/[S@@](C)=O	0.000
CP(C)[C@H](O)/C=C/[S@](C)=O	0.000

**C17H20N2O2S2 (±0.014 eV)**

isomer	relative enthalpy (eV)
C[C@H](C#C[C@H]1CNCS1)O[C@H]1C[C@]1(/C=N\O)Sc1ccccc1	0.095
C[C@H](C#C[C@H]1CNCS1)O[C@H]1C[C@]1(/C=N/O)Sc1ccccc1	0.000
C[C@H](C#C[C@@H]1CNCS1)O[C@H]1C[C@]1(/C=N\O)Sc1ccccc1	0.038
C[C@H](C#C[C@H]1CNCS1)O[C@@H]1C[C@]1(/C=N\O)Sc1ccccc1	0.179